## Enthalpies of homolysis (calculated, gas phase, 298.15 K, some bonds left out, from a machine-learned potential, ±0.4 kcal/mol)

### OOCOC(F)(F)F

bond: radicals formed | enthalpy of homolysis (kcal/mol)
- C-F: OOCO[C](F)F + fluorine atom ([F]) | 128.1
- C-O: [O]COO + F[C](F)F | 101.8
- O-H: [O]OCOC(F)(F)F + hydrogen atom ([H]) | 91.0
- C-O: [O]O + [CH2]OC(F)(F)F | 74.5
- O-O: hydroxyl radical ([OH]) + [O]COC(F)(F)F | 44.1

### C=CCOOC

- C-H: [CH]=CCOOC + hydrogen atom ([H]) | 111.5
- C-H: C=[C]COOC + hydrogen atom ([H]) | 109.3
- C-O: C=CCO[O] + methyl radical ([CH3]) | 67.1
- C-O: allyl radical ([CH2]C=C) + CO[O] | 53.5
- O-O: C=CC[O] + methoxy radical (C[O]) | 38.7

### CC#CCOOC

- C-C: methyl radical ([CH3]) + [C]#CCOOC | 125.9
- C-H: [CH2]C#CCOOC + hydrogen atom ([H]) | 91.1
- C-O: CC#CCO[O] + methyl radical ([CH3]) | 67.6
- C-O: [CH2]C#CC + CO[O] | 55.1
- O-O: CC#CC[O] + methoxy radical (C[O]) | 39.1

### CCOOC

- C-H: [CH2]COOC + hydrogen atom ([H]) | 102.7
- C-O: ethyl radical ([CH2]C) + CO[O] | 68.6
- C-O: CCO[O] + methyl radical ([CH3]) | 66.2
- O-O: CC[O] + methoxy radical (C[O]) | 38.2

### COCCOOC

- C-H: [CH2]OCCOOC + hydrogen atom ([H]) | 96.1
- C-H: CO[CH]COOC + hydrogen atom ([H]) | 94.4
- C-O: methoxy radical (C[O]) + [CH2]COOC | 86.1
- C-O: methyl radical ([CH3]) + COOCC[O] | 83.8
- C-O: [CH2]COC + CO[O] | 68.8
- C-O: COCCO[O] + methyl radical ([CH3]) | 66.8
- O-O: COCC[O] + methoxy radical (C[O]) | 38.2

### COCOOC

- C-H: [CH2]OOCOC + hydrogen atom ([H]) | 98.1
- C-H: [CH2]OCOOC + hydrogen atom ([H]) | 97.1
- C-O: methyl radical ([CH3]) + COOC[O] | 83.4
- C-O: [CH2]OC + CO[O] | 71.4
- C-O: COCO[O] + methyl radical ([CH3]) | 69.0
- O-O: COC[O] + methoxy radical (C[O]) | 37.4